Calculated conformers (isolated molecules, atoms numbered as in the SMILES, hydrogens last, ±0.1 kcal/mol):

**F[C@@H]1S[C@@H]2CCC[C@H]12**

{"conformer": "1", "shape": "differs in other angles", "delta_e_kcal_per_mol": 0.00}
{"conformer": "2", "shape": "differs in other angles", "delta_e_kcal_per_mol": 2.68}

**F[C@@H]1S[C@H]2CCC[C@@H]12**

{"conformer": "1", "shape": "differs in other angles", "delta_e_kcal_per_mol": 0.00}
{"conformer": "2", "shape": "differs in other angles", "delta_e_kcal_per_mol": 2.54}

**F[C@@H]1SC[C@@H]2CCCCCN[C@@H]21**

{"conformer": "1", "shape": "differs in other angles", "delta_e_kcal_per_mol": 0.00}
{"conformer": "2", "shape": "differs in other angles", "delta_e_kcal_per_mol": 1.16}
{"conformer": "3", "shape": "differs in other angles", "delta_e_kcal_per_mol": 4.22}

**F[C@@H]1SC[C@@H]2CCCCCN[C@H]21**

{"conformer": "1", "shape": "differs in other angles", "delta_e_kcal_per_mol": 0.00}
{"conformer": "2", "shape": "differs in other angles", "delta_e_kcal_per_mol": 1.17}
{"conformer": "3", "shape": "differs in other angles", "delta_e_kcal_per_mol": 1.43}
{"conformer": "4", "shape": "differs in other angles", "delta_e_kcal_per_mol": 2.21}

**F[C@@H]1SC[C@H]2CCCCCN[C@@H]21**

{"conformer": "1", "shape": "differs in other angles", "delta_e_kcal_per_mol": 0.00}
{"conformer": "2", "shape": "differs in other angles", "delta_e_kcal_per_mol": 0.93}
{"conformer": "3", "shape": "differs in other angles", "delta_e_kcal_per_mol": 1.70}
{"conformer": "4", "shape": "differs in other angles", "delta_e_kcal_per_mol": 2.01}
{"conformer": "5", "shape": "differs in other angles", "delta_e_kcal_per_mol": 3.05}

**F[C@@H]1c2cc(Nc3ccon3)ccc2[C@@H]1Br**

{"conformer": "1", "shape": "C4-C5-N6-C7 4°; C5-N6-C7-C8 179°", "delta_e_kcal_per_mol": 0.00}
{"conformer": "2", "shape": "C4-C5-N6-C7 177°; C5-N6-C7-C8 179°", "delta_e_kcal_per_mol": 0.41}
{"conformer": "3", "shape": "C4-C5-N6-C7 -11°; C5-N6-C7-C8 -40°", "delta_e_kcal_per_mol": 0.75}
{"conformer": "4", "shape": "C4-C5-N6-C7 8°; C5-N6-C7-C8 42°", "delta_e_kcal_per_mol": 1.08}
{"conformer": "5", "shape": "C4-C5-N6-C7 165°; C5-N6-C7-C8 -39°", "delta_e_kcal_per_mol": 1.33}